## Molecules in contact (computed, isolated molecules, best geometry found, against the relaxed molecules far apart, machine-learned potential, ±0.1 kcal/mol)

pair: interaction energy (kcal/mol)
OCB(O)O with c1ccncc1 (pyridine): -10.0